Calculated enthalpies of isomers (isolated molecules, 298.15 K, ±0.011 eV):

**C10H12N2O2S**

isomer,ΔH relative to the lowest isomer listed (eV)
CSCC(=O)O/N=C\c1ccc(N)cc1,0.074
CSCC(=O)O/N=C/c1ccc(N)cc1,0.000

**C8H10O**

isomer,ΔH relative to the lowest isomer listed (eV)
C#C/C=C\[C@H](C)OC=C,3.059
C=C/C=C/C=C/C=C/O,1.798
C#C/C=C/C=C/COC,3.218
C#C[C@H]1C[C@H]1CC(C)=O,2.474
C#CC[C@H](C=O)CC=C,2.574
CC#C[C@H]1C[C@@H]1C(C)=O,2.218
Cc1ccccc1CO,0.000
C=Cc1cocc1CC,1.098
C=C(C)CC#C[C@H]1CO1,3.445
C=C/C=C(/C=O)C(=C)C,1.579
C#C/C=C(\O)CC(=C)C,2.391
C=COCC(=C)C#CC,3.031

**C13H25NO2**

isomer,ΔH relative to the lowest isomer listed (eV)
CN[C@H](O)C[C@H]1C[C@@H]2CO[C@@H](C)CCC[C@@H]21,0.104
CN[C@H](O)C[C@H]1C[C@H]2CO[C@H](C)CCC[C@@H]21,0.000
CN[C@H](O)C[C@@H]1C[C@H]2CO[C@H](C)CCC[C@H]12,0.066
CN[C@H](O)C[C@H]1C[C@H]2CO[C@H](C)CCC[C@H]21,0.125